**Conformers, computed (isolated molecules, atoms numbered as in the SMILES, hydrogens last, from a machine-learned potential, ±0.1 kcal/mol)**

C[C@@H](Nc1cnco1)[C@@H]1C[C@@H](C=O)[C@@]2(C)CC[C@@H]12:

conformer,shape,ΔE (kcal/mol)
1,C1-C2-N3-C4 -125°; C2-N3-C4-C5 -15°; C1-C2-C9-C10 -65°; C10-C11-C12-O13 0°,0.00
2,C1-C2-N3-C4 -72°; C2-N3-C4-C5 -17°; C1-C2-C9-C10 -177°; C10-C11-C12-O13 133°,0.00
3,C1-C2-N3-C4 -123°; C2-N3-C4-C5 -17°; C1-C2-C9-C10 -63°; C10-C11-C12-O13 1°,0.01
4,C1-C2-N3-C4 -69°; C2-N3-C4-C5 -19°; C1-C2-C9-C10 177°; C10-C11-C12-O13 3°,0.02
5,C1-C2-N3-C4 -167°; C2-N3-C4-C5 21°; C1-C2-C9-C10 61°; C10-C11-C12-O13 6°,0.26

C[C@@H](Nc1cnco1)[C@H]1C[C@@H](C=O)[C@@]2(C)CC[C@H]12:

conformer,shape,ΔE (kcal/mol)
1,C1-C2-N3-C4 -79°; C2-N3-C4-C5 9°; C1-C2-C9-C10 65°; C10-C11-C12-O13 15°,0.00
2,C1-C2-N3-C4 -94°; C2-N3-C4-C5 -138°; C1-C2-C9-C10 177°; C10-C11-C12-O13 18°; hydrogen bond N3-H···O13 2.17 Å,0.03
3,C1-C2-N3-C4 61°; C2-N3-C4-C5 17°; C1-C2-C9-C10 71°; C10-C11-C12-O13 13°,1.54

C[C@@H](Nc1nnns1)c1nc(C#N)no1:

conformer,shape,ΔE (kcal/mol)
1,C1-C2-N3-C4 -81°; C2-N3-C4-N5 7°; C1-C2-C9-N10 -117°,0.00
2,C1-C2-N3-C4 -173°; C2-N3-C4-N5 13°; C1-C2-C9-N10 -95°,0.05
3,C1-C2-N3-C4 -177°; C2-N3-C4-N5 10°; C1-C2-C9-N10 82°,1.09
4,C1-C2-N3-C4 74°; C2-N3-C4-N5 -11°; C1-C2-C9-N10 -164°,1.90

C[C@@](O)(Br)CSc1nsnc1N:

conformer,shape,ΔE (kcal/mol)
1,C1-C2-O3-H16 -158°; C1-C2-C5-S6 69°; C2-C5-S6-C7 89°; C5-S6-C7-N8 -19°; N10-C11-N12-H19 151°; hydrogen bond O3-H···N8 1.95 Å,0.00
2,C1-C2-O3-H16 -159°; C1-C2-C5-S6 67°; C2-C5-S6-C7 87°; C5-S6-C7-N8 -9°; N10-C11-N12-H19 -18°; hydrogen bond O3-H···N8 2.00 Å,0.40
3,C1-C2-O3-H16 173°; C1-C2-C5-S6 -178°; C2-C5-S6-C7 -83°; C5-S6-C7-N8 -82°; N10-C11-N12-H19 -147°,2.25
4,C1-C2-O3-H16 -171°; C1-C2-C5-S6 179°; C2-C5-S6-C7 -89°; C5-S6-C7-N8 92°; N10-C11-N12-H19 158°; hydrogen bond O3-H···N8 2.22 Å,2.85
5,C1-C2-O3-H16 -174°; C1-C2-C5-S6 170°; C2-C5-S6-C7 89°; C5-S6-C7-N8 49°; N10-C11-N12-H19 158°,3.25

C[C@@](O)(C(N)=O)c1nncc2c(F)ccc(Cl)c12:

conformer,shape,ΔE (kcal/mol)
1,C1-C2-O3-H22 102°; C1-C2-C4-N5 81°; C2-C4-N5-H23 -170°; C1-C2-C7-N8 -24°; hydrogen bond O3-H···O6 2.02 Å,0.00
2,C1-C2-O3-H22 -115°; C1-C2-C4-N5 -47°; C2-C4-N5-H23 -21°; C1-C2-C7-N8 109°; hydrogen bond O3-H···N8 1.82 Å,1.94
3,C1-C2-O3-H22 -119°; C1-C2-C4-N5 165°; C2-C4-N5-H23 163°; C1-C2-C7-N8 118°; hydrogen bond O3-H···N8 1.80 Å,2.58

C[C@@](O)([C@@H]1N[C@H]2CS[C@@H]2N1)[C@H]1CCCCCCO1:

conformer,shape,ΔE (kcal/mol)
1,C1-C2-O3-H22 -84°; C1-C2-C4-N5 -63°; C1-C2-C11-C12 -62°; hydrogen bond O3-H···O18 2.07 Å,0.00
2,C1-C2-O3-H22 58°; C1-C2-C4-N5 53°; C1-C2-C11-C12 60°,1.25
3,C1-C2-O3-H22 154°; C1-C2-C4-N5 -39°; C1-C2-C11-C12 72°; hydrogen bond O3-H···N10 2.01 Å; hydrogen bond N10-H···O18 2.20 Å,2.30
4,C1-C2-O3-H22 156°; C1-C2-C4-N5 -152°; C1-C2-C11-C12 72°; hydrogen bond O3-H···N5 2.03 Å; hydrogen bond N10-H···O18 2.25 Å,2.94
5,C1-C2-O3-H22 -149°; C1-C2-C4-N5 -62°; C1-C2-C11-C12 32°; hydrogen bond O3-H···O18 1.91 Å; hydrogen bond N10-H···O18 2.15 Å,3.57